Computed electron affinities of radicals (gas phase, 298.15 K, machine-learned potential, ±2 kJ/mol)

radical	anion	electron affinity (kJ/mol)
CCC1CCCC([NH])C1	CCC1CCCC([NH-])C1	84
[CH2]C(=O)NC1CCCC(CC)C1	[CH2-]C(=O)NC1CCCC(CC)C1	146
CCC1CCC[C](S(C)(=O)=O)C1	CCC1CCC[C-](S(C)(=O)=O)C1	175
CCC1CCCC(C[O])C1	CCC1CCCC(C[O-])C1	183
[CH2]S(=O)(=O)C1CCCC(CC)C1	[CH2-]S(=O)(=O)C1CCCC(CC)C1	217
CCC1CCCC([N]C(C)=O)C1	CCC1CCCC([N-]C(C)=O)C1	262